Distorted molecules, computed positions (Å), displacements from the relaxed shape (Å), forces (meV/Å, ±9) and work on the way back, half of force times distance (meV). Atoms in the order of the SMILES, hydrogens last

**COc1ccc(NC(=S)NC(F)F)cc1**

{"atoms": ["C", "O", "C", "C", "C", "C", "N", "C", "S", "N", "C", "F", "F", "C", "C", "H", "H", "H", "H", "H", "H", "H", "H", "H", "H"],
 "positions": [[-0.432, 4.068, 1.699], [-0.274, 3.56, 0.316], [0.035, 2.279, 0.108], [0.256, 1.888, -1.304], [0.802, 0.619, -1.771], [0.915, -0.279, -0.627], [1.353, -1.596, -0.976], [0.664, -2.814, -0.841], [1.324, -4.174, -1.356], [-0.638, -2.579, -0.22], [-1.368, -3.689, -0.201], [-2.529, -3.452, -0.931], [-1.907, -3.643, 1.128], [0.793, -0.028, 0.679], [0.199, 1.311, 1.003], [-1.254, 3.329, 1.92], [-0.886, 4.975, 1.647], [0.41, 3.94, 2.189], [0.183, 2.73, -2.152], [0.804, 0.361, -2.727], [2.211, -1.853, -1.377], [-0.983, -1.746, 0.055], [-0.969, -4.602, -0.254], [1.095, -0.699, 1.378], [0.223, 1.718, 2.073]],
 "displacements": [[0.084, 0.135, 0.056], [0.012, -0.011, 0.023], [-0.076, -0.02, 0.054], [-0.045, -0.078, -0.014], [0.108, -0.069, -0.13], [-0.013, -0.007, 0.028], [-0.005, -0.02, 0.047], [-0.013, -0.081, 0.005], [-0.009, 0.015, -0.048], [-0.088, 0.005, 0.053], [0.07, -0.043, -0.167], [-0.006, 0.098, -0.088], [0.012, -0.095, -0.103], [0.039, -0.094, -0.002], [-0.133, -0.032, -0.04], [0.052, 0.006, -0.164], [-0.06, 0.004, 0.023], [0.016, 0.105, -0.047], [0.062, 0.008, -0.112], [-0.017, -0.062, -0.046], [-0.024, -0.16, 0.125], [-0.084, -0.093, 0.152], [-0.022, -0.002, -0.068], [0.142, -0.027, -0.068], [0.025, 0.141, -0.014]],
 "forces": [[-4757.0, -5049.0, -3876.0], [474.0, 1634.0, -344.0], [397.0, -410.0, -4102.0], [1214.0, 1077.0, -2818.0], [-2900.0, 3672.0, 8595.0], [1569.0, -1722.0, -3602.0], [-1475.0, -2553.0, 536.0], [-1743.0, 5540.0, 1585.0], [356.0, -1679.0, -379.0], [6668.0, -4112.0, -3743.0], [-6345.0, 3942.0, 3627.0], [775.0, -1166.0, -310.0], [-157.0, -900.0, -241.0], [-2768.0, 5523.0, -801.0], [2142.0, -1914.0, 4109.0], [826.0, 942.0, 1506.0], [-565.0, 2767.0, -310.0], [3792.0, -253.0, 2599.0], [-158.0, -1794.0, 2207.0], [414.0, -1146.0, -3818.0], [1435.0, 683.0, -660.0], [-1147.0, 3115.0, 874.0], [1670.0, -3118.0, -1280.0], [514.0, -1723.0, 1987.0], [-231.0, -1356.0, -1339.0]],
 "work": [[649.0], [10.0], [122.0], [50.0], [842.0], [55.0], [-42.0], [209.0], [5.0], [403.0], [610.0], [46.0], [-54.0], [313.0], [194.0], [99.0], [-19.0], [44.0], [136.0], [-120.0], [113.0], [30.0], [-28.0], [8.0], [89.0]]}

Sum of the work: 3763 meV. Energy above the relaxed shape: 3807 meV

**CSCSC(=O)CCc1ccccc1**

{"atoms": ["C", "S", "C", "S", "C", "O", "C", "C", "C", "C", "C", "C", "C", "C", "H", "H", "H", "H", "H", "H", "H", "H", "H", "H", "H", "H", "H", "H"],
 "positions": [[-1.927, -2.501, -0.578], [-1.008, -2.729, 0.944], [-1.891, -1.554, 1.919], [-1.765, 0.21, 1.466], [-0.135, 0.577, 2.136], [0.495, -0.235, 2.786], [0.33, 1.92, 1.786], [1.596, 1.837, 0.897], [1.337, 1.188, -0.416], [1.491, -0.247, -0.564], [1.13, -0.892, -1.744], [0.653, -0.142, -2.809], [0.513, 1.202, -2.69], [0.839, 1.873, -1.504], [-1.462, -3.174, -1.291], [-1.805, -1.462, -0.978], [-2.973, -2.744, -0.443], [-1.479, -1.621, 2.973], [-2.961, -1.748, 1.984], [0.597, 2.45, 2.72], [-0.368, 2.456, 1.278], [2.333, 1.19, 1.457], [2.004, 2.86, 0.752], [1.817, -0.827, 0.259], [1.254, -1.92, -1.818], [0.428, -0.596, -3.743], [0.145, 1.832, -3.517], [0.733, 2.938, -1.401]],
 "displacements": [[-0.018, -0.008, 0.002], [0.007, -0.005, -0.018], [0.003, -0.013, -0.071], [-0.008, 0.027, -0.005], [0.02, 0.031, -0.001], [0.015, 0.004, -0.011], [-0.023, -0.002, 0.014], [-0.02, 0.031, -0.009], [0.007, 0.056, -0.007], [0.014, 0.001, -0.016], [-0.02, -0.014, 0.0], [-0.017, -0.007, 0.008], [-0.007, -0.04, -0.002], [-0.008, 0.004, -0.013], [0.01, 0.007, 0.01], [-0.024, 0.013, -0.033], [-0.008, -0.017, 0.017], [-0.006, 0.001, -0.016], [-0.004, 0.022, -0.034], [0.012, 0.013, 0.015], [0.052, -0.026, 0.033], [-0.032, -0.054, -0.006], [-0.006, 0.052, 0.018], [-0.016, 0.008, -0.03], [-0.013, 0.029, 0.015], [0.009, 0.027, 0.006], [-0.007, 0.004, 0.002], [0.003, -0.002, -0.006]],
 "forces": [[521.0, 782.0, -565.0], [-6.0, 39.0, -250.0], [297.0, 678.0, 2094.0], [405.0, -243.0, -11.0], [-652.0, -1787.0, 465.0], [-293.0, 601.0, -406.0], [2889.0, 1.0, 1248.0], [1077.0, -346.0, 904.0], [-83.0, -2375.0, -481.0], [-713.0, 1704.0, -552.0], [261.0, 1894.0, 839.0], [125.0, -635.0, -153.0], [-358.0, 2299.0, -198.0], [127.0, -204.0, 37.0], [-155.0, -126.0, -172.0], [-127.0, -825.0, 470.0], [-163.0, -65.0, -30.0], [-404.0, 27.0, -1209.0], [20.0, -153.0, -199.0], [-149.0, -245.0, -369.0], [-2254.0, 1497.0, -1304.0], [-521.0, 948.0, -515.0], [-180.0, -659.0, 203.0], [375.0, -393.0, 728.0], [146.0, -1693.0, -156.0], [-211.0, -435.0, -514.0], [198.0, -618.0, 354.0], [-172.0, 334.0, -257.0]],
 "work": [[8.0], [-2.0], [78.0], [5.0], [34.0], [-1.0], [24.0], [20.0], [65.0], [0.0], [16.0], [-1.0], [45.0], [1.0], [2.0], [12.0], [-1.0], [-11.0], [-2.0], [5.0], [100.0], [16.0], [15.0], [15.0], [27.0], [8.0], [2.0], [0.0]]}

Sum of the work: 481 meV. Energy above the relaxed shape: 475 meV

**CS(=O)(=O)C(=C=O)Cc1ccc(F)cc1**

{"atoms": ["C", "S", "O", "O", "C", "C", "O", "C", "C", "C", "C", "C", "F", "C", "C", "H", "H", "H", "H", "H", "H", "H", "H", "H"],
 "positions": [[-1.456, -0.525, -1.632], [-2.453, 0.429, -0.574], [-3.942, -0.249, -0.563], [-2.116, 1.808, -0.662], [-1.771, -0.22, 0.998], [-2.411, -0.92, 1.538], [-3.097, -1.899, 2.181], [-0.497, 0.494, 1.739], [0.589, 0.363, 0.714], [1.291, -0.757, 0.884], [2.394, -1.277, -0.112], [2.964, -0.038, -0.544], [4.029, -0.515, -1.333], [2.362, 1.191, -0.802], [1.26, 1.444, -0.051], [-1.59, -1.436, -1.56], [-1.995, -0.177, -2.702], [-0.338, -0.286, -1.589], [-0.49, 0.192, 2.714], [-0.813, 1.681, 1.575], [0.871, -1.74, 1.402], [2.903, -2.148, 0.043], [2.816, 1.729, -1.542], [0.695, 2.275, -0.06]],
 "displacements": [[0.0, -0.043, 0.091], [-0.048, 0.035, -0.056], [-0.195, -0.147, 0.018], [0.003, 0.019, 0.014], [-0.026, -0.138, -0.027], [0.048, 0.064, -0.138], [-0.029, -0.126, -0.076], [0.032, -0.114, 0.134], [-0.13, 0.008, -0.084], [-0.037, 0.144, 0.072], [-0.054, -0.116, -0.146], [0.016, 0.106, 0.217], [0.001, -0.126, 0.185], [-0.011, 0.079, -0.002], [0.009, 0.09, -0.039], [0.026, 0.111, 0.025], [-0.158, -0.02, -0.012], [0.07, -0.068, 0.024], [-0.099, -0.072, 0.083], [-0.078, 0.003, -0.068], [-0.048, -0.052, -0.03], [-0.028, -0.021, 0.006], [0.02, -0.148, -0.107], [-0.079, -0.048, -0.016]],
 "forces": [[1055.0, 9745.0, -4824.0], [-4386.0, -4540.0, 2312.0], [6040.0, 3336.0, -569.0], [-388.0, 498.0, -331.0], [14182.0, 17282.0, -10716.0], [-18748.0, -23239.0, 16308.0], [4545.0, 6770.0, -4183.0], [-3548.0, 4937.0, -6518.0], [2846.0, 1815.0, 1711.0], [1759.0, -8237.0, -2564.0], [-3613.0, 8365.0, 4348.0], [666.0, -6113.0, -2940.0], [393.0, 2279.0, -74.0], [96.0, -2010.0, 2037.0], [-1550.0, -3473.0, 1205.0], [-1676.0, -8743.0, 1163.0], [1881.0, -925.0, 2381.0], [-1781.0, 156.0, -49.0], [768.0, -830.0, 2271.0], [462.0, -2809.0, 1284.0], [410.0, 2608.0, -369.0], [1147.0, -2052.0, 14.0], [857.0, 1986.0, -1353.0], [-1417.0, 3193.0, -543.0]],
 "work": [[429.0], [39.0], [839.0], [-2.0], [1232.0], [2319.0], [333.0], [775.0], [250.0], [718.0], [705.0], [638.0], [150.0], [82.0], [187.0], [492.0], [154.0], [68.0], [-86.0], [66.0], [72.0], [-6.0], [66.0], [16.0]]}

Sum of the work: 9537 meV. Energy above the relaxed shape: 9544 meV

**C#CCC(=O)[C@H](O)CC(C)=O**

{"atoms": ["C", "C", "C", "C", "O", "C", "O", "C", "C", "C", "O", "H", "H", "H", "H", "H", "H", "H", "H", "H", "H"],
 "positions": [[-2.55, -0.963, 2.384], [-2.261, -0.937, 1.141], [-2.102, -0.922, -0.3], [-1.32, 0.329, -0.751], [-1.582, 0.858, -1.798], [-0.28, 1.052, 0.169], [0.305, 2.149, -0.502], [0.749, 0.113, 0.655], [1.505, -0.426, -0.57], [2.932, -0.085, -0.72], [0.945, -1.106, -1.344], [-2.695, -0.95, 3.341], [-1.354, -1.735, -0.578], [-3.016, -1.023, -0.846], [-0.882, 1.397, 1.041], [-0.246, 2.182, -1.304], [1.504, 0.634, 1.252], [0.392, -0.686, 1.194], [3.598, -0.334, 0.161], [3.406, -0.554, -1.631], [3.064, 0.991, -0.817]],
 "displacements": [[-0.024, 0.028, 0.054], [0.045, 0.023, -0.005], [-0.066, -0.018, -0.012], [0.032, -0.043, -0.008], [0.045, -0.025, 0.006], [0.042, 0.011, 0.011], [0.062, 0.013, 0.012], [-0.044, 0.006, 0.039], [-0.037, 0.011, 0.018], [-0.053, -0.023, 0.017], [-0.011, 0.019, 0.053], [0.032, 0.074, -0.031], [0.016, -0.015, -0.001], [-0.061, -0.019, 0.016], [-0.012, 0.018, -0.004], [0.015, -0.045, 0.032], [0.048, -0.034, -0.021], [0.014, 0.043, 0.015], [0.058, 0.019, 0.005], [-0.006, -0.023, -0.014], [0.015, -0.034, -0.002]],
 "forces": [[2211.0, 122.0, -10669.0], [-1973.0, -330.0, 5996.0], [2902.0, -271.0, 190.0], [-312.0, 670.0, 457.0], [-42.0, 196.0, -673.0], [-1647.0, 45.0, 573.0], [-709.0, -826.0, -214.0], [2999.0, 1383.0, -1362.0], [1121.0, 1218.0, 2559.0], [2664.0, -114.0, -327.0], [-1847.0, -1982.0, -2438.0], [-758.0, 36.0, 4966.0], [-1133.0, 619.0, 153.0], [-419.0, 19.0, -311.0], [241.0, -41.0, -463.0], [277.0, 374.0, -128.0], [-384.0, 134.0, 229.0], [-1076.0, -1777.0, 1224.0], [-1058.0, -7.0, -699.0], [-783.0, 359.0, 975.0], [-273.0, 174.0, -36.0]],
 "work": [[313.0], [63.0], [94.0], [21.0], [5.0], [31.0], [29.0], [88.0], [-9.0], [72.0], [73.0], [88.0], [14.0], [-10.0], [1.0], [8.0], [14.0], [37.0], [32.0], [9.0], [5.0]]}

Sum of the work: 979 meV. Energy above the relaxed shape: 977 meV

**CC(=O)O/C=N/OC(=O)CB(O)O**

{"atoms": ["C", "C", "O", "O", "C", "N", "O", "C", "O", "C", "B", "O", "O", "H", "H", "H", "H", "H", "H", "H", "H"],
 "positions": [[2.367, -1.149, 4.396], [1.876, -0.182, 3.377], [1.925, 1.013, 3.45], [1.402, -0.851, 2.272], [0.935, -0.051, 1.257], [0.456, -0.663, 0.251], [0.107, 0.294, -0.677], [-0.661, -0.266, -1.731], [-1.01, -1.433, -1.748], [-0.944, 0.827, -2.746], [-2.465, 0.67, -3.35], [-3.096, -0.481, -3.37], [-3.071, 1.744, -3.919], [2.721, -0.651, 5.252], [3.146, -1.785, 3.959], [1.576, -1.827, 4.653], [1.044, 1.036, 1.344], [-0.311, 0.632, -3.538], [-0.784, 1.772, -2.317], [-2.578, -1.181, -2.858], [-2.561, 2.535, -3.909]],
 "displacements": [[0.003, 0.022, 0.019], [-0.028, -0.003, 0.014], [-0.024, 0.0, 0.008], [0.006, -0.01, 0.008], [-0.003, 0.016, 0.007], [0.004, 0.025, -0.005], [0.04, 0.002, 0.016], [-0.003, -0.024, -0.015], [-0.025, -0.038, 0.035], [0.042, 0.012, -0.021], [-0.008, -0.002, -0.017], [0.021, 0.021, -0.045], [0.009, 0.013, 0.002], [-0.005, -0.003, -0.002], [-0.008, -0.001, 0.011], [0.035, 0.005, 0.014], [0.022, 0.03, -0.015], [-0.022, -0.031, 0.019], [-0.007, -0.031, 0.002], [0.016, 0.003, 0.028], [0.01, -0.005, -0.02]],
 "forces": [[-22.0, -848.0, -1085.0], [425.0, 233.0, -105.0], [-161.0, -91.0, 18.0], [-311.0, 523.0, -223.0], [314.0, -147.0, 109.0], [322.0, -380.0, 940.0], [-1155.0, -191.0, -1863.0], [290.0, -313.0, 812.0], [450.0, 1872.0, -148.0], [-2598.0, -1941.0, 1458.0], [1470.0, 1324.0, 174.0], [197.0, -2588.0, 1078.0], [-581.0, -525.0, -125.0], [400.0, 630.0, 866.0], [-63.0, 298.0, 44.0], [-478.0, -262.0, 201.0], [-50.0, -522.0, 131.0], [1522.0, -134.0, -1766.0], [479.0, 1188.0, 441.0], [-891.0, 1222.0, -998.0], [442.0, 655.0, 42.0]],
 "work": [[20.0], [7.0], [-2.0], [4.0], [1.0], [6.0], [38.0], [3.0], [44.0], [82.0], [9.0], [49.0], [6.0], [3.0], [0.0], [8.0], [9.0], [31.0], [20.0], [19.0], [0.0]]}

Sum of the work: 357 meV. Energy above the relaxed shape: 355 meV